# Calculated bonds broken and formed (gas phase, 298.15 K, bond dissociation enthalpies in kcal/mol, from a machine-learned potential, ±0.6 kcal/mol)

c1ccc(Cc2ccccc2C2CC2)cc1 + hydrogen sulfide, S -> SCc1ccccc1 + cyclopropylbenzene, c1ccc(C2CC2)cc1; broken C-C in c1ccc(Cc2ccccc2C2CC2)cc1 90.3, S-H in hydrogen sulfide, S 90.9; formed C-S in SCc1ccccc1 62.3, C-H in cyclopropylbenzene, c1ccc(C2CC2)cc1 112.0; ΔH 181.2 - 174.3 = 6.9 kcal/mol